Computed positions (Å), displacements from the relaxed shape (Å), forces (eV/Å, ±0.009) and work on the way back, half of force times distance (eV), distorted molecules. Atoms in the order of the SMILES, hydrogens last

# COC(=O)c1cc(C(N)=O)[nH]n1

19
positions, displacements, forces, work
C -2.901 2.862 -0.142 0.043 -0.003 0.015 -1.811 -0.420 -0.060 0.039
O -1.832 2.120 0.384 -0.001 -0.006 0.026 0.683 -0.925 0.076 -0.003
C -1.443 1.094 -0.411 -0.010 -0.032 0.016 -1.505 1.959 -1.558 0.036
O -1.956 0.893 -1.503 -0.015 0.049 -0.017 0.438 -0.300 1.030 0.019
C -0.306 0.395 0.080 -0.019 0.017 -0.044 1.852 -1.020 2.060 0.072
C 0.318 -0.717 -0.495 -0.015 0.003 0.003 0.711 -0.223 0.279 0.005
C 1.332 -1.091 0.388 -0.005 -0.011 0.012 -1.058 0.885 -0.029 0.002
C 2.365 -2.146 0.425 -0.023 -0.029 0.011 0.096 0.638 0.576 0.007
N 2.445 -2.970 -0.622 0.013 -0.015 0.023 -1.749 0.477 -1.779 0.035
O 3.111 -2.209 1.383 -0.040 -0.024 0.021 0.250 -0.050 0.425 0.000
N 1.235 -0.197 1.437 -0.023 0.019 0.022 -0.570 -1.235 -2.555 0.033
N 0.281 0.692 1.280 -0.005 0.014 -0.014 -0.625 0.254 -0.393 -0.006
H -3.787 2.195 -0.306 0.017 -0.017 -0.022 0.685 0.551 0.233 0.001
H -2.667 3.271 -1.112 0.023 -0.040 0.003 0.239 0.320 -0.154 0.004
H -3.164 3.626 0.595 -0.016 -0.005 0.013 0.267 -0.162 -0.257 0.003
H 0.073 -1.142 -1.441 0.012 0.014 0.001 -0.120 -0.222 -0.300 0.002
H 3.157 -3.649 -0.666 0.008 0.008 -0.001 0.658 -0.588 0.067 0.000
H 1.820 -2.839 -1.433 0.008 0.017 -0.008 0.822 -0.242 0.968 0.003
H 1.849 -0.246 2.197 -0.015 -0.019 -0.023 0.737 0.302 1.374 0.024

Sum of the work: 0.278 eV. Energy above the relaxed shape: 0.278 eV

# CN(C)[C@H]1CC[C@H](Br)C1

23
positions, displacements, forces, work
C -0.880 -0.936 2.061 0.000 0.000 0.000 0.006 0.018 -0.031 0.000
N 0.238 -0.373 1.319 0.000 0.000 0.000 0.188 -0.133 0.061 0.000
C 1.394 -1.239 1.499 0.000 0.000 0.000 -0.031 0.019 -0.003 0.000
C -0.107 -0.256 -0.095 0.000 0.000 0.000 0.887 0.096 0.270 0.000
C -1.152 0.817 -0.310 0.091 0.050 0.031 -4.123 -2.414 -1.522 0.272
C -0.745 1.718 -1.441 0.000 0.000 0.000 0.783 0.687 -0.114 0.000
C 0.408 0.981 -2.100 0.000 0.000 0.000 0.087 0.023 -0.090 0.000
Br -0.277 -0.313 -3.412 0.000 0.000 0.000 -0.006 -0.002 0.000 0.000
C 1.065 0.251 -0.945 0.000 0.000 0.000 0.226 -0.154 -0.069 0.000
H -0.624 -0.985 3.118 0.000 0.000 0.000 0.001 -0.003 0.003 0.000
H -1.763 -0.312 1.952 0.000 0.000 0.000 -0.018 0.009 0.004 0.000
H -1.131 -1.952 1.716 0.000 0.000 0.000 -0.008 -0.003 0.002 0.000
H 1.229 -2.241 1.073 0.000 0.000 0.000 0.011 -0.016 0.004 0.000
H 1.595 -1.348 2.563 0.000 0.000 0.000 0.008 -0.010 0.017 0.000
H 2.274 -0.805 1.030 0.000 0.000 0.000 -0.003 -0.003 0.004 0.000
H -0.417 -1.241 -0.480 0.000 0.000 0.000 -0.148 0.153 -0.022 0.000
H -1.454 1.315 0.575 0.000 0.000 0.000 0.157 0.614 0.856 0.000
H -2.157 0.260 -0.648 0.000 0.000 0.000 1.920 1.094 0.701 0.000
H -0.334 2.627 -0.995 0.000 0.000 0.000 0.116 0.171 -0.227 0.000
H -1.518 2.014 -2.146 0.000 0.000 0.000 -0.079 -0.133 0.163 0.000
H 1.079 1.612 -2.674 0.000 0.000 0.000 -0.004 -0.028 0.000 0.000
H 1.747 -0.531 -1.268 0.000 0.000 0.000 0.031 0.009 -0.020 0.000
H 1.624 0.989 -0.362 0.000 0.000 0.000 -0.001 0.009 0.010 0.000

Sum of the work: 0.272 eV. Energy above the relaxed shape: 0.294 eV